# Fish of single atoms of H, Na and O, Na5H5O5, computed

Start (Å):
O 4.20 0.03 -0.03
H 2.85 0.66 0.05
Na 1.50 1.38 -0.13
O 0.24 2.00 -0.05
H -0.87 1.31 -0.04
Na -2.11 0.28 -0.10
O -3.10 -0.73 -0.01
H -4.18 -1.45 0.03
Na -4.15 0.02 -0.04
O -4.26 1.52 0.09
H -3.18 0.69 -0.05
Na -0.86 -1.35 -0.10
O 0.12 -2.06 0.02
H 1.52 -1.31 0.03
Na 2.89 -0.76 -0.03

Relaxed: Na5H5O5
Energy released: 69.2 eV, ±2%

* * *

# House of single atoms of H and O, H8O8

Start (Å):
O (-2.07, -0.05, -0.12); H (-1.14, -0.11, -0.01); O (-0.11, -0.01, -0.05); H (0.82, 0.01, -0.11); O (1.87, 0.05, -0.07); H (2.04, 0.73, 0.02); O (2.20, 1.74, 0.02); H (2.14, 2.74, -0.06); O (1.57, 3.55, -0.07); H (0.85, 4.20, 0.03); O (0.09, 4.96, 0.01); H (-0.61, 4.38, 0.06); O (-1.27, 3.72, -0.08); H (-1.96, 3.02, -0.02); O (-2.17, 1.88, 0.02); H (-2.14, 1.08, 0.01)

Relaxed: 8 HO
Energy released: 2128 kJ/mol, ±2%

Heated to 2200 K, 1.5 ps at each temperature: 3 H2O2 and 2 HO

* * *

# Tree of single atoms of C and N, C7N4

Start (Å):
C -0.01 -0.00 -0.02
C -0.05 1.42 0.05
C 0.07 4.10 0.09
C -0.04 5.42 0.11
N -0.05 6.74 0.00
N -2.86 2.91 -0.01
C -1.41 2.52 0.07
C 1.40 2.42 0.03
N 2.87 2.82 -0.04
N -1.85 5.33 -0.02
C 1.93 5.23 -0.04

Relaxed: C4N2 and C3N2
Energy released: 2146 kJ/mol, ±2%

Relaxed positions (Å):
C -0.59 0.05 -0.45
C -0.23 1.22 0.06
C 0.40 5.50 0.34
C 0.64 6.85 0.24
N 0.92 7.99 0.29
N -1.82 2.42 1.72
C -1.11 1.89 0.97
C 1.03 1.77 -0.34
N 2.05 2.21 -0.66
N -0.94 4.15 -1.34
C -0.34 4.85 -0.62

* * *

# Wheel of single atoms of C and F, C22F4

Start (Å):
C (4.15, -0.21, 0.08); C (3.77, 1.51, -0.02); C (3.14, 2.67, 0.10); C (2.18, 3.66, 0.04); C (0.67, 3.99, -0.03); C (-0.75, 4.12, -0.07); C (-2.13, 3.70, 0.04); C (-3.19, 2.66, 0.05); C (-3.92, 1.43, 0.01); C (-4.19, -0.02, 0.04); C (-3.91, -1.43, -0.03); C (-3.02, -2.69, -0.04); C (-2.09, -3.65, -0.16); C (-0.71, -4.07, -0.04); C (0.65, -3.91, 0.03); C (2.21, -3.53, 0.10); C (3.10, -2.51, -0.14); C (3.84, -1.38, -0.03); F (-1.40, -0.09, -0.06); F (0.01, -0.01, 0.06); F (1.49, 0.00, 0.11); F (2.82, -0.09, -0.03); C (-0.07, -2.85, -0.00); C (0.02, -1.39, -0.05); C (0.07, 1.37, 0.03); C (-0.11, 2.90, -0.14)

Relaxed: C22F4
Energy released: 50.0 eV, ±2%